# Enthalpies of isomers, calculated (gas phase, 298.15 K)

## C6H5ClO3 (±0.5 kcal/mol)

isomer: relative enthalpy (kcal/mol)
COC(=O)c1occc1Cl: 17.2
COC(=O)c1cocc1Cl: 17.0
COC(=O)c1cc(Cl)co1: 16.2
CC(=O)Oc1ccc(Cl)o1: 16.2
Cc1cc(C(=O)O)c(Cl)o1: 0.0

## C18H30N2O3 (±1 kcal/mol)

CO[C@]1(NCC2CC2)CC[C@H]1NC(=O)[C@@H]1CO[C@H]2CCCC[C@H]12: 45.0
C=CO[C@H]1C[C@@H](C(=O)OC)[C@H](C(C)(C)C)[C@@H]2CCN(C=C)[C@@]21N: 30.9
C[C@H](/C=N/O)O[C@H]1CCC[C@]2(NC(=O)C3CCCC3)CCC[C@H]12: 28.2
CC[C@]1(N)C[C@H](C)C[C@H]1/C=C/[C@]1(C(C)=O)CNC[C@H](C(=O)O)C1: 0.0

## C10H12O3S2 (±0.2 kcal/mol)

CS(=O)(=O)[C@H]1CC[C@H](c2cccs2)C1=O: 0.5
CS(=O)(=O)[C@H]1CC[C@@H](c2cccs2)C1=O: 0.0